Bond strengths, computed (gas phase, 298.15 K, from a machine-learned potential, ±2 kJ/mol)

**OCc1cc(S)nc(Cl)n1**

bond: radicals formed; bond dissociation enthalpy (kJ/mol)
- C-O: hydroxyl radical, [OH] + [CH2]c1cc(S)nc(Cl)n1; 354.3
- C-C: [CH2]O + Sc1c[c]nc(Cl)n1; 412.2
- C-S: OCc1c[c]nc(Cl)n1 + sulfanyl radical, [SH]; 362.9
- C-Cl: OCc1cc(S)n[c]n1 + chlorine atom, [Cl]; 391.6
- O-H: [O]Cc1cc(S)nc(Cl)n1 + hydrogen atom, [H]; 443.7
- C-H: O[CH]c1cc(S)nc(Cl)n1 + hydrogen atom, [H]; 328.6
- C-H: OCc1[c]c(S)nc(Cl)n1 + hydrogen atom, [H]; 484.9
- S-H: OCc1cc([S])nc(Cl)n1 + hydrogen atom, [H]; 376.1

**Brc1coc(-c2ccccc2)n1**

- C-Br: bromine atom, [Br] + [c]1coc(-c2ccccc2)n1; 357.1
- C-C: Brc1co[c]n1 + phenyl radical, [c]1ccccc1; 539.4
- C-H: Brc1[c]oc(-c2ccccc2)n1 + hydrogen atom, [H]; 514.8
- C-H: Brc1coc(-c2[c]cccc2)n1 + hydrogen atom, [H]; 480.4
- C-H: Brc1coc(-c2c[c]ccc2)n1 + hydrogen atom, [H]; 473.1
- C-H: Brc1coc(-c2cc[c]cc2)n1 + hydrogen atom, [H]; 472.9

**Brc1coc(Br)n1**

- C-Br: bromine atom, [Br] + Brc1n[c]co1; 356.1
- C-Br: Brc1co[c]n1 + bromine atom, [Br]; 352.5
- C-H: Brc1[c]oc(Br)n1 + hydrogen atom, [H]; 516.3

**Brc1coc(Cc2ccccc2)n1**

- C-Br: bromine atom, [Br] + [c]1coc(Cc2ccccc2)n1; 357.6
- C-C: Brc1co[c]n1 + benzyl radical, [CH2]c1ccccc1; 423.3
- C-C: [CH2]c1nc(Br)co1 + phenyl radical, [c]1ccccc1; 377.8
- C-H: Brc1[c]oc(Cc2ccccc2)n1 + hydrogen atom, [H]; 514.0
- C-H: Brc1coc([CH]c2ccccc2)n1 + hydrogen atom, [H]; 333.7
- C-H: Brc1coc(Cc2[c]cccc2)n1 + hydrogen atom, [H]; 474.2
- C-H: Brc1coc(Cc2c[c]ccc2)n1 + hydrogen atom, [H]; 471.8
- C-H: Brc1coc(Cc2cc[c]cc2)n1 + hydrogen atom, [H]; 472.6

**Brc1cocn1**

- C-Br: bromine atom, [Br] + [c]1cocn1; 356.1
- C-H: Brc1[c]ocn1 + hydrogen atom, [H]; 515.4
- C-H: Brc1co[c]n1 + hydrogen atom, [H]; 500.2

**Brc1ncco1**

- C-Br: bromine atom, [Br] + [c]1ncco1; 352.0
- C-H: Brc1n[c]co1 + hydrogen atom, [H]; 499.8
- C-H: Brc1nc[c]o1 + hydrogen atom, [H]; 509.4

**C#Cc1coc(Br)n1**

- C-C: [C]#C + Brc1n[c]co1; 606.1
- C-Br: C#Cc1co[c]n1 + bromine atom, [Br]; 351.5
- C-H: [C]#Cc1coc(Br)n1 + hydrogen atom, [H]; 549.3
- C-H: C#Cc1[c]oc(Br)n1 + hydrogen atom, [H]; 512.2

**C#Cc1coc(C(C)(C)C)n1**

- C-C: [C]#C + CC(C)(C)c1n[c]co1; 606.6
- C-C: C#Cc1co[c]n1 + tert-butyl radical, C[C](C)C; 463.5
- C-C: C#Cc1coc([C](C)C)n1 + methyl radical, [CH3]; 314.2
- C-H: [C]#Cc1coc(C(C)(C)C)n1 + hydrogen atom, [H]; 542.7
- C-H: C#Cc1[c]oc(C(C)(C)C)n1 + hydrogen atom, [H]; 508.7
- C-H: C#Cc1coc(C([CH2])(C)C)n1 + hydrogen atom, [H]; 430.4